Geometry (computed, gas phase, Å, at the energy minimum)

47
C16H24F3NOSSi
H -4.6093 -0.3184 1.1486
C 2.6414 -0.0652 0.3292
C -1.9643 0.8154 2.7292
C 1.4506 4.7865 -0.0653
C 0.8779 2.5716 0.6329
C 0.4455 -0.0567 -1.0074
C -0.9408 -1.8362 -2.0458
H -2.7016 -2.2444 -0.8607
H -2.3137 1.6665 2.1424
C 2.2695 3.0258 -1.2488
H 2.3747 0.5375 -1.6525
C 0.4906 -1.3448 -1.8410
H 1.0674 -2.1057 -1.3167
H -4.3122 -2.0575 1.1766
H -4.5744 -1.1841 2.6820
Si -2.2763 -0.7998 1.8486
H -1.4750 -1.1150 -2.6731
H 0.2014 4.3558 1.6271
C -1.5660 -0.6848 0.0948
C 0.7824 3.9434 0.8148
H -0.8988 0.9473 2.9200
H 0.3698 1.8839 1.2911
H 3.4828 -1.1656 -2.4805
C -1.4300 -2.1934 2.7532
H 2.8696 2.6862 -2.0858
F 2.1946 0.1000 1.5732
F 2.7438 -1.3873 0.1185
H -1.1904 -2.7846 -0.1319
S 1.2556 -1.0822 -3.4670
H -2.4793 0.8381 3.6908
H -1.6643 -3.1637 2.3140
C 1.6441 2.0904 -0.4267
H -0.1446 0.6701 -1.5852
C 2.9109 -1.7477 -3.1990
N 2.1853 4.3473 -1.0888
F 3.8907 0.4241 0.2962
H 2.8553 -2.7819 -2.8680
C -1.6542 -1.9772 -0.7053
H 1.3950 5.8607 0.0539
C 1.7944 0.6193 -0.7324
H -2.0943 0.1072 -0.4614
H -0.9248 -2.7818 -2.5871
H -1.7398 -2.2197 3.7990
C -4.1110 -1.1198 1.6964
H 3.4124 -1.7099 -4.1631
O -0.1931 -0.2888 0.2356
H -0.3474 -2.0609 2.7255
SMILES: CS[C@@H]1CC[C@@H]([Si](C)(C)C)O[C@H]1[C@@H](c1cccnc1)C(F)(F)F

47
C16H24F3NOSSi
H -0.2877 3.1311 -3.1770
H 0.2194 0.0014 -4.8740
C 0.9395 -0.2982 2.0316
H 2.5406 2.2412 -1.2209
C -2.5695 1.6493 3.3751
H -2.3529 3.0453 1.7594
F 2.4846 0.8028 3.4110
C 2.2107 0.5287 2.1278
H -2.8290 -3.4345 1.1683
H -2.6540 -2.2453 2.4904
H -1.3575 -0.5603 -1.8384
C -0.2783 0.4718 2.4752
H 2.8218 2.7866 -2.8799
C -0.9876 0.0288 3.5910
C -0.4248 2.2263 -2.5826
C 0.7858 -0.9584 0.6567
H -0.5404 2.5258 -1.5402
C -2.2936 -3.1877 2.0822
C -0.7750 1.5822 1.7941
H 1.9530 -0.2539 -4.6654
C 2.6098 1.9151 -2.2588
H 1.6514 -1.6142 0.4899
H -1.5681 -2.8759 -0.9800
H 3.4591 1.2344 -2.3366
H 1.6404 -1.1098 -1.7865
H -1.3558 1.7572 -2.9037
C -0.6196 -2.3462 -0.8772
C -0.4956 -1.2295 -1.9098
F 3.2620 -0.1429 1.6379
O 0.7891 0.0665 -0.3201
S -0.5173 -3.1093 1.7862
H -0.4850 -1.6467 -2.9190
F 2.1575 1.6994 1.4887
C -1.9374 2.1812 2.2574
C 0.7782 -0.4330 -1.6663
N -2.1120 0.5878 4.0426
H -0.6299 -0.8343 4.1407
H -3.4817 2.0921 3.7535
H 1.3515 1.3029 -5.2267
C 1.1476 0.4729 -4.5484
H -0.2646 1.9567 0.9203
H 0.1762 -3.0796 -1.0319
Si 1.0323 1.0763 -2.7836
H -2.4569 -3.9784 2.8103
H 1.0951 -1.1091 2.7442
C -0.4941 -1.7887 0.5377
H -1.3375 -1.1282 0.7548
SMILES: CS[C@@H]1CC[C@@H]([Si](C)(C)C)O[C@H]1[C@H](c1cccnc1)C(F)(F)F

47
C16H24F3NOSSi
F -1.2347 2.3800 1.6738
H 2.9522 1.9470 1.0783
H 1.7748 -2.0485 -0.1191
C 0.9522 -1.8731 -0.8208
C -0.7425 -1.5027 0.9940
H -2.5912 0.3032 2.8881
H 1.1814 -2.4226 -1.7350
C 0.3848 1.8738 0.0094
H -0.4417 2.0958 -0.6661
H -2.3551 -4.3263 1.3985
O -0.7725 -0.1118 0.6247
H -1.7148 -3.8774 2.9809
C -3.7347 -1.5263 0.4154
S -0.2677 0.0070 -2.4725
H -3.6864 -0.8696 3.6307
C -0.3548 -2.3613 -0.2038
C 4.0177 2.8340 -0.5623
C 1.6451 2.9768 -1.8595
C 0.9034 -0.1063 -3.8387
C 0.4774 0.3531 0.1668
H 0.7089 3.0408 -2.4012
C 0.8869 -0.3740 -1.1148
C 3.8905 3.3545 -1.8447
H 1.3580 -1.0941 -3.8785
H 4.9844 2.8029 -0.0816
C -2.4943 -3.6582 2.2496
F 0.7952 2.1135 2.3439
H -3.6481 -2.2186 -0.4227
H -3.6195 -0.5132 0.0289
C 0.0381 2.5569 1.3252
C -2.6964 -0.7388 3.1916
H -1.9571 -0.9377 3.9690
H 1.8657 -0.0086 -1.4300
F 0.2353 3.8793 1.2432
C 2.8842 2.3571 0.0801
H -0.2576 -3.4019 0.1118
N 2.7273 3.4308 -2.4947
H 0.3417 0.0577 -4.7551
C 1.6593 2.4246 -0.5798
H 1.6738 0.6582 -3.7505
Si -2.4529 -1.8638 1.7268
H -4.7420 -1.6215 0.8238
H 4.7573 3.7283 -2.3741
H 1.2446 0.1253 0.9221
H 0.0234 -1.6258 1.7777
H -3.4540 -3.9035 2.7076
H -1.1453 -2.3149 -0.9561
SMILES: CS[C@@H]1CC[C@H]([Si](C)(C)C)O[C@@H]1[C@H](c1cccnc1)C(F)(F)F